# Vibrations, calculated (gas phase, harmonic)

## C#Cc1nccc(F)n1, C6H3FN2

Frequencies (harmonic, cm-1): 126, 142, 215, 335, 407, 473, 514, 543, 579, 664, 673, 699, 752, 803, 849, 982, 1006, 1007, 1098, 1235, 1285, 1334, 1408, 1480, 1608, 1631, 2184, 3195, 3242, 3464
Zero-point energy: 2.104 eV
Entropy at 298.15 K (vibrations below 60 cm^-1 counted as 60): 349.4 J/(mol K)
Rotational constants (GHz): 3.538, 1.280, 0.940

## COC(=O)/N=C/C=C\NC(C)=O, C7H10N2O3

Frequencies (harmonic, cm-1): 27, 30, 66, 69, 113, 123, 160, 165, 230, 233, 268, 333, 394, 420, 492, 512, 592, 634, 701, 782, 810, 812, 833, 952, 989, 1000, 1016, 1050, 1056, 1064, 1089, 1170, 1188, 1226, 1242, 1270, 1312, 1375, 1402, 1443, 1478, 1480, 1491, 1497, 1509, 1531, 1599, 1688, 1770, 1786, 3054, 3066, 3105, 3128, 3148, 3176, 3181, 3210, 3229, 3400
Zero-point energy: 4.722 eV
Entropy at 298.15 K (vibrations below 60 cm^-1 counted as 60): 478.2 J/(mol K)
Rotational constants (GHz): 1.648, 0.445, 0.352

## COC(=O)/N=C\C=C/NC(C)=O, C7H10N2O3

Frequencies (harmonic, cm-1): 31, 50, 59, 80, 102, 118, 142, 165, 208, 230, 262, 335, 402, 428, 510, 591, 607, 632, 653, 708, 735, 780, 870, 895, 933, 988, 1010, 1014, 1030, 1064, 1068, 1161, 1187, 1223, 1276, 1290, 1318, 1406, 1427, 1445, 1479, 1482, 1492, 1498, 1508, 1562, 1683, 1712, 1751, 1787, 3053, 3069, 3109, 3126, 3154, 3177, 3186, 3187, 3214, 3500
Zero-point energy: 4.721 eV
Entropy at 298.15 K (vibrations below 60 cm^-1 counted as 60): 478.9 J/(mol K)
Rotational constants (GHz): 1.344, 0.615, 0.498